Acidities, calculated (isolated molecules, 298.15 K, ±0.5 kcal/mol):

O=CCC(O)C(=O)O

ion formed: atom, deprotonation enthalpy (kcal/mol)
O=CCC(O)C(=O)[O-]: O, 327.2
O=CC[C-](O)C(=O)O: C, 360.1

CSC1CCN(S)CC1

CSC1CCN([S-])CC1: S, 350.4